# Calculated bond dissociation enthalpies (isolated molecules, 298.15 K, machine-learned potential, ±0.02 eV)

## CP(C)C(O)Cc1ccncc1

bond: radicals formed | bond dissociation enthalpy (eV)
C-P: C[P]C + O[CH]Cc1ccncc1 | 2.966
C-C: CP(C)[CH]O + [CH2]c1ccncc1 | 3.127
C-P: [CH3] (methyl radical) + C[P]C(O)Cc1ccncc1 | 3.273
C-H: CP(C)C(O)[CH]c1ccncc1 + [H] (hydrogen atom) | 3.856
C-O: CP(C)[CH]Cc1ccncc1 + [OH] (hydroxyl radical) | 3.920
C-H: CP(C)[C](O)Cc1ccncc1 + [H] (hydrogen atom) | 3.934
O-H: CP(C)C([O])Cc1ccncc1 + [H] (hydrogen atom) | 4.140
C-H: [CH2]P(C)C(O)Cc1ccncc1 + [H] (hydrogen atom) | 4.269
C-C: [CH2]C(O)P(C)C + [c]1ccncc1 | 4.454
C-H: CP(C)C(O)Cc1c[c]ncc1 + [H] (hydrogen atom) | 4.652
C-H: CP(C)C(O)Cc1[c]cncc1 + [H] (hydrogen atom) | 4.906

## CP(C)CC(N)O

C-P: C[P]C + [CH2]C(N)O | 3.222
C-P: [CH3] (methyl radical) + C[P]CC(N)O | 3.244
C-C: [CH2]P(C)C + N[CH]O | 3.565
C-N: CP(C)C[CH]O + [NH2] (amino radical) | 3.796
C-H: CP(C)C[C](N)O + [H] (hydrogen atom) | 4.043
C-O: CP(C)C[CH]N + [OH] (hydroxyl radical) | 4.046
C-H: CP(C)[CH]C(N)O + [H] (hydrogen atom) | 4.205
C-H: [CH2]P(C)CC(N)O + [H] (hydrogen atom) | 4.228
N-H: CP(C)CC([NH])O + [H] (hydrogen atom) | 4.428
O-H: CP(C)CC(N)[O] + [H] (hydrogen atom) | 4.622